Computed interaction energies of O[C@@H]1CS1 and OC=O, S···H (gas phase, molecules kept rigid in the shapes that they have in contact, zero with the same shapes far apart, from a machine-learned potential, ±0.4 kJ/mol):

| distance (Å) | interaction energy (kJ/mol) |
| --- | --- |
| 1.82 | -26.3 |
| 2.02 | -55.2 |
| 2.22 | -61.7 |
| 2.42 | -57.9 |
| 2.62 | -50.3 |
| 2.92 | -37.9 |
| 3.22 | -27.5 |
| 3.72 | -15.9 |
| 4.22 | -9.4 |
| 5.22 | -3.7 |
| 6.22 | -1.6 |
| 8.22 | -0.5 |